# Calculated isomers (gas phase, 298.15 K)

## C7H14N2O3S (±1 kJ/mol)

{"isomer": "CC(=O)CCNC(=O)[C@@H](N)[S@](C)=O", "relative_enthalpy_kj_per_mol": 0.0}
{"isomer": "CC(=O)CCNC(=O)[C@@H](N)[S@@](C)=O", "relative_enthalpy_kj_per_mol": 0.2}

## C11H11N5O3 (±3 kJ/mol)

{"isomer": "CC(=O)Oc1ccccc1NC(=O)Nc1cn[nH]n1", "relative_enthalpy_kj_per_mol": 0.0}
{"isomer": "O=Cc1nc(CNC(=O)O)nnc1Cc1ccc[nH]1", "relative_enthalpy_kj_per_mol": 80.5}
{"isomer": "O=C(Nc1cnc(CNO)cn1)c1cccnc1O", "relative_enthalpy_kj_per_mol": 111.1}
{"isomer": "CC(=O)c1ccccc1NCC(=O)Nc1nnno1", "relative_enthalpy_kj_per_mol": 163.7}
{"isomer": "C[C@@]1(C=O)CNc2c1cnn2CC(=O)c1ncno1", "relative_enthalpy_kj_per_mol": 297.2}

## C15H18O2 (±1.1 kJ/mol)

{"isomer": "C=C/C=C(\\Oc1ccccc1)C(=O)C(C)(C)C", "relative_enthalpy_kj_per_mol": 0.0}
{"isomer": "C=C/C=C(/Oc1ccccc1)C(=O)C(C)(C)C", "relative_enthalpy_kj_per_mol": 7.5}

## C5H10NO2PS (±0.8 kJ/mol)

{"isomer": "CP(C)[C@@]1(S)C[C@@H]1[N+](=O)[O-]", "relative_enthalpy_kj_per_mol": 0.0}
{"isomer": "CP(C)[C@@]1(S)C[C@H]1[N+](=O)[O-]", "relative_enthalpy_kj_per_mol": 3.5}

## C13H18O2 (±3 kJ/mol)

{"isomer": "CC(C)(C)C[C@@H](C=O)Oc1ccccc1", "relative_enthalpy_kj_per_mol": 0.0}
{"isomer": "COc1ccc([C@@H](C=O)CC(C)C)cc1", "relative_enthalpy_kj_per_mol": 4.9}

## C6H10ClF3O2 (±2 kJ/mol)

{"isomer": "COC[C@@H](Cl)CCOC(F)(F)F", "relative_enthalpy_kj_per_mol": 0.0}
{"isomer": "COC(CCl)(CC(F)(F)F)OC", "relative_enthalpy_kj_per_mol": 15.9}

## C6H8O5 (±2 kJ/mol)

{"isomer": "CC(=O)COC(=O)CC(=O)O", "relative_enthalpy_kj_per_mol": 0.0}
{"isomer": "CC(=O)CC(=O)[C@@H](O)C(=O)O", "relative_enthalpy_kj_per_mol": 23.8}
{"isomer": "CC(=O)OCOC(=O)CC=O", "relative_enthalpy_kj_per_mol": 48.6}
{"isomer": "CO[C@@H]1C[C@@H](C(=O)O)OC1=O", "relative_enthalpy_kj_per_mol": 56.7}
{"isomer": "COC(=O)/C=C/OCC(=O)O", "relative_enthalpy_kj_per_mol": 93.6}

## C9H8N4OS2 (±3 kJ/mol)

{"isomer": "O/N=C/c1ncccc1CSc1nncs1", "relative_enthalpy_kj_per_mol": 0.0}
{"isomer": "OCCCc1snnc1C#Cc1ncsn1", "relative_enthalpy_kj_per_mol": 21.6}